# Vibrations, computed (gas phase, harmonic)

## CC(C)(C)[C@H]1CNC[C@H]1O[C@@H]1CCC[C@H]2CCCCC[C@@H]21, C19H35NO

Frequencies (harmonic, cm-1): 27, 40, 60, 69, 72, 96, 109, 144, 175, 199, 207, 220, 232, 245, 259, 278, 286, 303, 309, 313, 328, 336, 355, 369, 384, 398, 422, 441, 467, 485, 503, 521, 544, 605, 643, 696, 748, 778, 791, 800, 812, 831, 840, 866, 870, 881, 885, 901, 928, 941, 944, 952, 958, 963, 970, 976, 987, 1004, 1015, 1017, 1031, 1050, 1055, 1061, 1066, 1086, 1095, 1102, 1114, 1124, 1127, 1133, 1155, 1157, 1185, 1191, 1197, 1232, 1240, 1242, 1258, 1260, 1274, 1275, 1282, 1289, 1301, 1304, 1326, 1328, 1336, 1341, 1345, 1356, 1364, 1370, 1374, 1376, 1384, 1388, 1392, 1393, 1397, 1398, 1400, 1403, 1408, 1411, 1420, 1428, 1476, 1481, 1485, 1486, 1488, 1492, 1493, 1493, 1496, 1498, 1501, 1505, 1508, 1510, 1514, 1520, 1529, 2988, 2998, 3001, 3001, 3007, 3010, 3012, 3017, 3020, 3022, 3023, 3024, 3025, 3027, 3034, 3037, 3040, 3051, 3053, 3056, 3060, 3063, 3064, 3068, 3072, 3084, 3090, 3092, 3099, 3102, 3103, 3110, 3113, 3152, 3544
Zero-point energy: 327.0 kcal/mol
Entropy at 298.15 K (vibrations below 60 cm^-1 counted as 60): 616.8 J/(mol K)
Rotational constants (GHz): 0.434, 0.240, 0.214

## CC(C)(C)[C@H]1CNC[C@]2(/C=N/O)CCC[C@H]12, C13H24N2O

Frequencies (harmonic, cm-1): 43, 64, 84, 109, 152, 173, 204, 220, 222, 249, 270, 272, 278, 310, 311, 353, 360, 375, 384, 390, 413, 428, 466, 494, 514, 523, 558, 615, 676, 773, 798, 840, 857, 885, 911, 932, 937, 949, 952, 954, 958, 960, 967, 977, 1018, 1036, 1041, 1062, 1069, 1081, 1094, 1127, 1133, 1170, 1192, 1203, 1219, 1244, 1256, 1265, 1272, 1280, 1286, 1291, 1311, 1332, 1338, 1348, 1351, 1370, 1375, 1392, 1401, 1404, 1411, 1431, 1440, 1487, 1491, 1494, 1494, 1496, 1501, 1505, 1512, 1514, 1519, 1526, 1532, 1692, 2971, 2995, 3006, 3016, 3026, 3028, 3029, 3032, 3039, 3041, 3084, 3086, 3094, 3096, 3096, 3098, 3103, 3104, 3112, 3114, 3120, 3135, 3545, 3845
Zero-point energy: 227.3 kcal/mol
Entropy at 298.15 K (vibrations below 60 cm^-1 counted as 60): 524.1 J/(mol K)
Rotational constants (GHz): 0.716, 0.415, 0.338

## CC(C)(C)[C@H]1CNC[C@]2(/C=N/O)CCC[C@@H]12, C13H24N2O

Frequencies (harmonic, cm-1): 46, 69, 103, 131, 172, 179, 203, 219, 230, 260, 273, 277, 292, 325, 342, 349, 375, 391, 396, 400, 433, 450, 462, 508, 521, 574, 605, 648, 698, 746, 775, 799, 863, 876, 906, 918, 930, 939, 949, 955, 961, 964, 978, 993, 1014, 1033, 1038, 1058, 1064, 1096, 1122, 1134, 1157, 1176, 1189, 1214, 1234, 1235, 1239, 1254, 1273, 1282, 1288, 1302, 1310, 1330, 1338, 1345, 1357, 1372, 1387, 1399, 1404, 1418, 1419, 1437, 1443, 1480, 1485, 1486, 1493, 1496, 1498, 1504, 1508, 1511, 1516, 1526, 1534, 1689, 2922, 2937, 2944, 2987, 3023, 3028, 3032, 3043, 3059, 3066, 3070, 3092, 3098, 3102, 3105, 3107, 3115, 3126, 3128, 3132, 3149, 3154, 3543, 3844
Zero-point energy: 227.8 kcal/mol
Entropy at 298.15 K (vibrations below 60 cm^-1 counted as 60): 513.6 J/(mol K)
Rotational constants (GHz): 0.690, 0.447, 0.417